Computed conformers of C=Cc1cc(C#N)c(OC)o1 (gas phase, atoms numbered as in the SMILES, hydrogens last, machine-learned potential, ±0.4 kJ/mol)

| conformer | shape | energy above the lowest (kJ/mol) |
| --- | --- | --- |
| 1 | C1-C2-C3-C4 -179°; C5-C8-O9-C10 -1° | 0.0 |
| 2 | C1-C2-C3-C4 180°; C5-C8-O9-C10 -179° | 4.4 |
| 3 | C1-C2-C3-C4 0°; C5-C8-O9-C10 0° | 7.0 |
| 4 | C1-C2-C3-C4 1°; C5-C8-O9-C10 178° | 11.6 |

18
C=Cc1cc(C#N)c(OC)o1 conformer 1, 0.0 kJ/mol
C 0.1933 2.0586 2.9310
C 0.3990 2.2644 1.6259
C 0.2581 1.2592 0.6031
C 0.4315 1.2875 -0.7394
C 0.1430 -0.0381 -1.2264
C 0.2060 -0.4636 -2.5754
N 0.2689 -0.7826 -3.6885
C -0.1869 -0.7649 -0.1096
O -0.5451 -2.0091 0.1364
C -0.6490 -2.8656 -1.0053
O -0.1246 -0.0097 0.9915
H 0.3207 2.8624 3.6390
H -0.1021 1.0904 3.3076
H 0.6958 3.2390 1.2619
H 0.7290 2.1336 -1.3324
H -0.9522 -3.8292 -0.6149
H 0.3121 -2.9470 -1.5078
H -1.3976 -2.4853 -1.6968

18
C=Cc1cc(C#N)c(OC)o1 conformer 2, 4.4 kJ/mol
C -3.0397 -0.3961 -0.0103
C -2.2317 -0.0801 1.0080
C -0.8047 0.0829 0.9099
C 0.1530 0.3963 1.8172
C 1.4078 0.4113 1.1169
C 2.6977 0.6859 1.6300
N 3.7444 0.9133 2.0726
C 1.1001 0.1005 -0.1780
O 1.8958 -0.0156 -1.2229
C 1.2721 -0.3435 -2.4697
O -0.2161 -0.1017 -0.3323
H -4.1021 -0.5019 0.1428
H -2.6527 -0.5541 -1.0063
H -2.6340 0.0745 2.0004
H -0.0002 0.5960 2.8628
H 0.7713 -1.3064 -2.4025
H 2.0818 -0.3876 -3.1873
H 0.5572 0.4262 -2.7510

18
C=Cc1cc(C#N)c(OC)o1 conformer 3, 7.0 kJ/mol
C 1.3557 2.6309 2.3181
C 0.6412 1.5042 2.2371
C 0.3695 0.7944 1.0068
C 0.6878 0.9716 -0.2975
C 0.0876 -0.1164 -1.0256
C 0.1666 -0.3238 -2.4244
N 0.2513 -0.4644 -3.5721
C -0.5553 -0.8744 -0.0785
O -1.2773 -1.9784 -0.0792
C -1.4870 -2.5859 -1.3572
O -0.3994 -0.3487 1.1385
H 1.5214 3.1111 3.2696
H 1.7870 3.0952 1.4422
H 0.2185 1.0589 3.1279
H 1.2750 1.7671 -0.7198
H -2.0904 -3.4640 -1.1629
H -0.5368 -2.8729 -1.8026
H -2.0153 -1.9043 -2.0203

18
C=Cc1cc(C#N)c(OC)o1 conformer 4, 11.6 kJ/mol
C -2.0650 -1.0241 -2.5811
C -1.0266 -1.1601 -1.7498
C -0.6566 -0.2039 -0.7319
C -1.1456 0.9824 -0.2928
C -0.2900 1.4211 0.7737
C -0.3891 2.5992 1.5520
N -0.4860 3.5677 2.1807
C 0.6649 0.4507 0.8966
O 1.6854 0.3811 1.7304
C 2.5026 -0.7913 1.6439
O 0.4716 -0.5338 0.0104
H -2.2817 -1.7817 -3.3175
H -2.7146 -0.1608 -2.5452
H -0.3927 -2.0350 -1.8110
H -2.0111 1.4988 -0.6675
H 3.2613 -0.6642 2.4060
H 2.9616 -0.8639 0.6608
H 1.9117 -1.6822 1.8422